Calculated bond strengths (gas phase, 298.15 K, some bonds left out, ±2 kJ/mol)

**CN(C)CNS(=O)(=O)c1cccc(C#N)c1**

bond	radicals formed	bond dissociation enthalpy (kJ/mol)
C-N	methyl radical ([CH3]) + C[N]CNS(=O)(=O)c1cccc(C#N)c1	341
C-N	C[N]C + [CH2]NS(=O)(=O)c1cccc(C#N)c1	329
C-N	[CH2]N(C)C + N#Cc1cccc(S([NH])(=O)=O)c1	358
N-S	CN(C)C[NH] + N#Cc1cccc([S](=O)=O)c1	321
C-S	CN(C)CN[S](=O)=O + N#Cc1c[c]ccc1	354
C-C	CN(C)CNS(=O)(=O)c1c[c]ccc1 + [C]#N	557
C-H	[CH2]N(C)CNS(=O)(=O)c1cccc(C#N)c1 + hydrogen atom ([H])	391
C-H	CN(C)[CH]NS(=O)(=O)c1cccc(C#N)c1 + hydrogen atom ([H])	382
N-H	CN(C)C[N]S(=O)(=O)c1cccc(C#N)c1 + hydrogen atom ([H])	434
C-H	CN(C)CNS(=O)(=O)c1[c]ccc(C#N)c1 + hydrogen atom ([H])	480
C-H	CN(C)CNS(=O)(=O)c1c[c]cc(C#N)c1 + hydrogen atom ([H])	476
C-H	CN(C)CNS(=O)(=O)c1cc[c]c(C#N)c1 + hydrogen atom ([H])	480
C-H	CN(C)CNS(=O)(=O)c1[c]c(C#N)ccc1 + hydrogen atom ([H])	475

**NOC(=O)CC(=O)O**

bond	radicals formed	bond dissociation enthalpy (kJ/mol)
N-O	amino radical ([NH2]) + [O]C(=O)CC(=O)O	247
C-O	N[O] + O=[C]CC(=O)O	299
C-C	NO[C]=O + [CH2]C(=O)O	366
C-C	[CH2]C(=O)ON + O=[C]O	361
C-O	NOC(=O)C[C]=O + hydroxyl radical ([OH])	458
N-H	[NH]OC(=O)CC(=O)O + hydrogen atom ([H])	380
C-H	NOC(=O)[CH]C(=O)O + hydrogen atom ([H])	392
O-H	NOC(=O)CC([O])=O + hydrogen atom ([H])	465

**CC(Br)Oc1ncc([Si](C)(C)C)s1**

bond	radicals formed	bond dissociation enthalpy (kJ/mol)
C-C	methyl radical ([CH3]) + C[Si](C)(C)c1cnc(O[CH]Br)s1	389
C-Br	C[CH]Oc1ncc([Si](C)(C)C)s1 + bromine atom ([Br])	289
C-O	C[CH]Br + C[Si](C)(C)c1cnc([O])s1	247
C-O	CC([O])Br + C[Si](C)(C)c1cn[c]s1	427
C-Si	CC(Br)Oc1nc[c]s1 + C[Si](C)C	480
C-Si	CC(Br)Oc1ncc([Si](C)C)s1 + methyl radical ([CH3])	385
C-H	[CH2]C(Br)Oc1ncc([Si](C)(C)C)s1 + hydrogen atom ([H])	422
C-H	C[C](Br)Oc1ncc([Si](C)(C)C)s1 + hydrogen atom ([H])	417
C-H	CC(Br)Oc1n[c]c([Si](C)(C)C)s1 + hydrogen atom ([H])	476
C-H	[CH2][Si](C)(C)c1cnc(OC(C)Br)s1 + hydrogen atom ([H])	424

**O=[N+]([O-])c1ccc2c(O)c[nH]c2c1**

bond	radicals formed	bond dissociation enthalpy (kJ/mol)
C-O	O=[N+]([O-])c1ccc2[c]c[nH]c2c1 + hydroxyl radical ([OH])	473
C-H	O=[N+]([O-])c1[c]cc2c(O)c[nH]c2c1 + hydrogen atom ([H])	485
C-H	O=[N+]([O-])c1c[c]c2c(O)c[nH]c2c1 + hydrogen atom ([H])	474
O-H	[O]c1c[nH]c2cc([N+](=O)[O-])ccc12 + hydrogen atom ([H])	322
C-H	O=[N+]([O-])c1ccc2c(O)[c][nH]c2c1 + hydrogen atom ([H])	479
N-H	O=[N+]([O-])c1ccc2c(c1)[N]C=C2O + hydrogen atom ([H])	358
C-H	O=[N+]([O-])c1[c]c2[nH]cc(O)c2cc1 + hydrogen atom ([H])	487
C-N	O=[N+][O-] + Oc1c[nH]c2c[c]ccc12	315

**N#CC1CCN(Cl)C1**

bond	radicals formed	bond dissociation enthalpy (kJ/mol)
C-C	[C]#N + ClN1C[CH]CC1	491
Cl-N	N#CC1CC[N]C1 + chlorine atom ([Cl])	230
C-H	N#C[C]1CCN(Cl)C1 + hydrogen atom ([H])	377
C-H	N#CC1[CH]CN(Cl)C1 + hydrogen atom ([H])	416

**C=CN1CCOC(C2CC2)C1**

bond	radicals formed	bond dissociation enthalpy (kJ/mol)
C-N	vinyl radical ([CH]=C) + C1COC(C2CC2)C[N]1	404
C-C	C=CN1C[CH]OCC1 + [CH]1CC1	411
C-H	[CH]=CN1CCOC(C2CC2)C1 + hydrogen atom ([H])	470
C-H	C=[C]N1CCOC(C2CC2)C1 + hydrogen atom ([H])	450
C-H	C=CN1[CH]COC(C2CC2)C1 + hydrogen atom ([H])	386
C-H	C=CN1C[CH]OC(C2CC2)C1 + hydrogen atom ([H])	406
C-H	C=CN1CCO[C](C2CC2)C1 + hydrogen atom ([H])	396
C-H	C=CN1CCOC([C]2CC2)C1 + hydrogen atom ([H])	451
C-H	C=CN1CCOC(C2[CH]C2)C1 + hydrogen atom ([H])	456
C-H	C=CN1[CH]C(C2CC2)OCC1 + hydrogen atom ([H])	386